## Computed isomers of C18H29FN2OS (isolated molecules, 298.15 K, machine-learned potential, ±0.014 eV)

| isomer | ΔH relative to the lowest isomer listed (eV) |
| --- | --- |
| C[C@]1([C@H](O)c2c[nH]cc2F)CSCC[C@H]1CN1CCCCCC1 | 0.000 |
| C[C@]1([C@@H](O)c2c[nH]cc2F)CSCC[C@@H]1CN1CCCCCC1 | 0.106 |
| C[C@]1([C@H](O)c2c[nH]cc2F)CSCC[C@@H]1CN1CCCCCC1 | 0.112 |
| C[C@]1([C@@H](O)c2c[nH]cc2F)CSCC[C@H]1CN1CCCCCC1 | 0.153 |